**Proton affinities, calculated (gas phase, 298.15 K, ±0.5 kcal/mol)**

O=C(O)C1CCC(S)CC1

ion formed,atom,proton affinity (kcal/mol)
OC(=[OH+])C1CCC(S)CC1,O,201.3
O=C(O)C1CCC([SH2+])CC1,S,194.8

Nc1ccnc(S)c1

ion formed,atom,proton affinity (kcal/mol)
Nc1cc[nH+]c(S)c1,N,231.1
[NH3+]c1ccnc(S)c1,N,199.9
Nc1ccnc([SH2+])c1,S,192.4

c1ccc2snnc2c1

ion formed,atom,proton affinity (kcal/mol)
c1ccc2sn[nH+]c2c1,N,210.5
c1ccc2s[nH+]nc2c1,N,205.7

Sc1nccc(Cl)n1

ion formed,atom,proton affinity (kcal/mol)
Sc1nc(Cl)cc[nH+]1,N,210.7
Sc1nccc(Cl)[nH+]1,N,207.5
[SH2+]c1nccc(Cl)n1,S,179.9

CCc1coc([N+](=O)[O-])n1

ion formed,atom,proton affinity (kcal/mol)
CCc1coc([N+](=O)[O-])[nH+]1,N,200.2

COc1ccc(N2CC2Oc2ccccc2)cc1

ion formed,atom,proton affinity (kcal/mol)
COc1ccc([NH+]2CC2Oc2ccccc2)cc1,N,226.6
COc1ccc(N2CC2[OH+]c2ccccc2)cc1,O,194.0
C[OH+]c1ccc(N2CC2Oc2ccccc2)cc1,O,191.5

CC(=O)c1cc(C(C)=O)cc(C(C)C)c1

ion formed,atom,proton affinity (kcal/mol)
CC(=O)c1cc(C(C)=[OH+])cc(C(C)C)c1,O,206.0

CC(=O)c1ccc(C(=O)O)c([N+](=O)[O-])c1

ion formed,atom,proton affinity (kcal/mol)
CC(=O)c1ccc(C(O)=[OH+])c([N+](=O)[O-])c1,O,198.7
CC(=[OH+])c1ccc(C(=O)O)c([N+](=O)[O-])c1,O,193.0

C=CC(OC(C)=O)C(F)(F)F

ion formed,atom,proton affinity (kcal/mol)
C=CC(OC(C)=[OH+])C(F)(F)F,O,191.3
C=CC([OH+]C(C)=O)C(F)(F)F,O,173.4

CC=C(O)CCC

ion formed,atom,proton affinity (kcal/mol)
CC=C([OH2+])CCC,O,183.9

CC(=O)Nc1cscc1O

ion formed,atom,proton affinity (kcal/mol)
CC(=[OH+])Nc1cscc1O,O,211.9